Enthalpies of homolysis, calculated (gas phase, 298.15 K, ±2 kJ/mol):

CC(=O)C(O)c1ccc(C(F)(F)F)cc1:

| bond | radicals formed | enthalpy of homolysis (kJ/mol) |
| --- | --- | --- |
| C-C | C[C]=O + O[CH]c1ccc(C(F)(F)F)cc1 | 289.4 |
| C-H | CC(=O)[C](O)c1ccc(C(F)(F)F)cc1 + [H] | 316.8 |
| C-O | CC(=O)[CH]c1ccc(C(F)(F)F)cc1 + [OH] | 340.5 |
| C-C | CC(=O)[CH]O + FC(F)(F)c1cc[c]cc1 | 354.5 |
| C-C | [CH3] + O=[C]C(O)c1ccc(C(F)(F)F)cc1 | 371.3 |
| C-H | [CH2]C(=O)C(O)c1ccc(C(F)(F)F)cc1 + [H] | 404.0 |
| O-H | CC(=O)C([O])c1ccc(C(F)(F)F)cc1 + [H] | 447.2 |
| C-C | CC(=O)C(O)c1cc[c]cc1 + F[C](F)F | 462.4 |
| C-H | CC(=O)C(O)c1[c]cc(C(F)(F)F)cc1 + [H] | 473.1 |
| C-H | CC(=O)C(O)c1c[c]c(C(F)(F)F)cc1 + [H] | 477.3 |
| C-F | CC(=O)C(O)c1ccc([C](F)F)cc1 + [F] | 497.7 |

CC(=O)C(O)c1ccc(C)cc1:

| bond | radicals formed | enthalpy of homolysis (kJ/mol) |
| --- | --- | --- |
| C-C | C[C]=O + Cc1ccc([CH]O)cc1 | 295.2 |
| C-H | CC(=O)[C](O)c1ccc(C)cc1 + [H] | 314.8 |
| C-O | CC(=O)[CH]c1ccc(C)cc1 + [OH] | 337.4 |
| C-C | CC(=O)[CH]O + Cc1cc[c]cc1 | 355.7 |
| C-C | [CH3] + Cc1ccc(C(O)[C]=O)cc1 | 370.8 |
| C-H | [CH2]c1ccc(C(O)C(C)=O)cc1 + [H] | 374.2 |
| C-H | [CH2]C(=O)C(O)c1ccc(C)cc1 + [H] | 403.7 |
| C-C | CC(=O)C(O)c1cc[c]cc1 + [CH3] | 433.3 |
| O-H | CC(=O)C([O])c1ccc(C)cc1 + [H] | 446.2 |
| C-H | CC(=O)C(O)c1c[c]c(C)cc1 + [H] | 470.6 |
| C-H | CC(=O)C(O)c1[c]cc(C)cc1 + [H] | 475.0 |

CC(=O)C(O)c1ccc(N)cc1:

| bond | radicals formed | enthalpy of homolysis (kJ/mol) |
| --- | --- | --- |
| C-C | C[C]=O + Nc1ccc([CH]O)cc1 | 297.0 |
| C-H | CC(=O)[C](O)c1ccc(N)cc1 + [H] | 311.5 |
| C-O | CC(=O)[CH]c1ccc(N)cc1 + [OH] | 330.1 |
| C-C | CC(=O)[CH]O + Nc1cc[c]cc1 | 359.3 |
| C-C | [CH3] + Nc1ccc(C(O)[C]=O)cc1 | 371.5 |
| N-H | CC(=O)C(O)c1ccc([NH])cc1 + [H] | 380.6 |
| C-H | [CH2]C(=O)C(O)c1ccc(N)cc1 + [H] | 403.6 |
| C-N | CC(=O)C(O)c1cc[c]cc1 + [NH2] | 437.7 |
| O-H | CC(=O)C([O])c1ccc(N)cc1 + [H] | 445.6 |
| C-H | CC(=O)C(O)c1[c]cc(N)cc1 + [H] | 470.6 |
| C-H | CC(=O)C(O)c1c[c]c(N)cc1 + [H] | 474.2 |

CC(=O)C(O)c1ccccc1:

| bond | radicals formed | enthalpy of homolysis (kJ/mol) |
| --- | --- | --- |
| C-C | C[C]=O + O[CH]c1ccccc1 | 294.5 |
| C-H | CC(=O)[C](O)c1ccccc1 + [H] | 315.9 |
| C-O | CC(=O)[CH]c1ccccc1 + [OH] | 339.2 |
| C-C | CC(=O)[CH]O + [c]1ccccc1 | 353.8 |
| C-C | [CH3] + O=[C]C(O)c1ccccc1 | 371.2 |
| C-H | [CH2]C(=O)C(O)c1ccccc1 + [H] | 403.7 |
| O-H | CC(=O)C([O])c1ccccc1 + [H] | 446.5 |
| C-H | CC(=O)C(O)c1c[c]ccc1 + [H] | 471.4 |
| C-H | CC(=O)C(O)c1cc[c]cc1 + [H] | 472.7 |
| C-H | CC(=O)C(O)c1[c]cccc1 + [H] | 475.9 |

CC(=O)C(O)c1ccco1:

| bond | radicals formed | enthalpy of homolysis (kJ/mol) |
| --- | --- | --- |
| C-C | C[C]=O + O[CH]c1ccco1 | 280.7 |
| C-H | CC(=O)[C](O)c1ccco1 + [H] | 301.0 |
| C-O | CC(=O)[CH]c1ccco1 + [OH] | 313.0 |
| C-C | [CH3] + O=[C]C(O)c1ccco1 | 371.4 |
| C-C | CC(=O)[CH]O + [c]1ccco1 | 386.2 |
| C-H | [CH2]C(=O)C(O)c1ccco1 + [H] | 403.0 |
| O-H | CC(=O)C([O])c1ccco1 + [H] | 452.8 |
| C-H | CC(=O)C(O)c1c[c]co1 + [H] | 501.6 |
| C-H | CC(=O)C(O)c1cc[c]o1 + [H] | 502.1 |
| C-H | CC(=O)C(O)c1[c]cco1 + [H] | 503.1 |

CC(=O)C(O)c1ccncc1:

| bond | radicals formed | enthalpy of homolysis (kJ/mol) |
| --- | --- | --- |
| C-C | C[C]=O + O[CH]c1ccncc1 | 290.6 |
| C-H | CC(=O)[C](O)c1ccncc1 + [H] | 317.2 |
| C-O | CC(=O)[CH]c1ccncc1 + [OH] | 344.1 |
| C-C | CC(=O)[CH]O + [c]1ccncc1 | 350.4 |
| C-C | [CH3] + O=[C]C(O)c1ccncc1 | 370.3 |
| C-H | [CH2]C(=O)C(O)c1ccncc1 + [H] | 403.9 |
| O-H | CC(=O)C([O])c1ccncc1 + [H] | 447.7 |
| C-H | CC(=O)C(O)c1c[c]ncc1 + [H] | 449.3 |
| C-H | CC(=O)C(O)c1[c]cncc1 + [H] | 479.0 |

CC(=O)CC(=O)C(O)c1ccc(C)cc1:

| bond | radicals formed | enthalpy of homolysis (kJ/mol) |
| --- | --- | --- |
| C-C | CC(=O)C[C]=O + Cc1ccc([CH]O)cc1 | 299.3 |
| C-H | CC(=O)CC(=O)[C](O)c1ccc(C)cc1 + [H] | 320.2 |
| C-C | C[C]=O + [CH2]C(=O)C(O)c1ccc(C)cc1 | 322.4 |
| C-O | CC(=O)CC(=O)[CH]c1ccc(C)cc1 + [OH] | 333.3 |
| C-C | [CH2]C(C)=O + Cc1ccc(C(O)[C]=O)cc1 | 340.4 |
| C-C | CC(=O)CC(=O)[CH]O + Cc1cc[c]cc1 | 355.0 |
| C-C | [CH3] + Cc1ccc(C(O)C(=O)C[C]=O)cc1 | 358.5 |
| C-H | [CH2]c1ccc(C(O)C(=O)CC(C)=O)cc1 + [H] | 374.1 |
| C-H | CC(=O)[CH]C(=O)C(O)c1ccc(C)cc1 + [H] | 388.2 |
| C-H | [CH2]C(=O)CC(=O)C(O)c1ccc(C)cc1 + [H] | 405.4 |
| C-C | CC(=O)CC(=O)C(O)c1cc[c]cc1 + [CH3] | 434.2 |
| O-H | CC(=O)CC(=O)C([O])c1ccc(C)cc1 + [H] | 447.5 |
| C-H | CC(=O)CC(=O)C(O)c1[c]cc(C)cc1 + [H] | 471.6 |
| C-H | CC(=O)CC(=O)C(O)c1c[c]c(C)cc1 + [H] | 471.7 |

CC(=O)CCC(=O)C(O)NC(C)=O:

| bond | radicals formed | enthalpy of homolysis (kJ/mol) |
| --- | --- | --- |
| C-H | CC(=O)CCC(=O)[C](O)NC(C)=O + [H] | 317.8 |
| C-C | [CH2]C(C)=O + [CH2]C(=O)C(O)NC(C)=O | 336.0 |
| C-C | CC(=O)CC[C]=O + CC(=O)N[CH]O | 336.6 |
| C-O | CC(=O)CCC(=O)[CH]NC(C)=O + [OH] | 342.3 |
| C-N | CC(=O)CCC(=O)[CH]O + CC([NH])=O | 346.2 |
| C-C | C[C]=O + [CH2]CC(=O)C(O)NC(C)=O | 358.6 |
| C-C | [CH3] + CC(=O)NC(O)C(=O)CC[C]=O | 360.3 |
| C-C | CC(=O)CCC(=O)C(O)N[C]=O + [CH3] | 375.9 |
| C-C | [CH2]CC(C)=O + CC(=O)NC(O)[C]=O | 382.4 |
| C-H | CC(=O)C[CH]C(=O)C(O)NC(C)=O + [H] | 393.2 |
| C-H | CC(=O)[CH]CC(=O)C(O)NC(C)=O + [H] | 395.4 |
| C-H | [CH2]C(=O)CCC(=O)C(O)NC(C)=O + [H] | 403.6 |
| C-N | CC(=O)CCC(=O)C([NH])O + C[C]=O | 404.7 |
| C-H | [CH2]C(=O)NC(O)C(=O)CCC(C)=O + [H] | 411.8 |
| O-H | CC(=O)CCC(=O)C([O])NC(C)=O + [H] | 451.7 |
| N-H | CC(=O)CCC(=O)C(O)[N]C(C)=O + [H] | 455.9 |